# Calculated reaction enthalpies from bond strengths (isolated molecules, 298.15 K, bond dissociation enthalpies in kJ/mol, ±2 kJ/mol)

CCS(=O)(=O)NCC=O + ammonia (N) → CCS(=O)(=O)NCC(N)=O + hydrogen ([H][H]); broken C-H in CCS(=O)(=O)NCC=O 378.0, N-H in ammonia (N) 448.6; formed C-N in CCS(=O)(=O)NCC(N)=O 420.4, H-H in hydrogen ([H][H]) 435.4; ΔH 826.6 - 855.8 = -29.2 kJ/mol